# Conformers (computed, isolated molecules, atoms numbered as in the SMILES, hydrogens last, machine-learned potential, ±0.4 kJ/mol)

## OCCC/C(=N\O)C(F)(F)F

conformer: shape | energy above the lowest (kJ/mol)
1: H12-O1-C2-C3 -179°; O1-C2-C3-C4 61°; C2-C3-C4-C5 176°; C3-C4-C5-N6 -79°; C5-N6-O7-H19 -179° | 0.0
2: H12-O1-C2-C3 -67°; O1-C2-C3-C4 -59°; C2-C3-C4-C5 179°; C3-C4-C5-N6 80°; C5-N6-O7-H19 178° | 0.4
3: H12-O1-C2-C3 178°; O1-C2-C3-C4 -61°; C2-C3-C4-C5 -177°; C3-C4-C5-N6 -79°; C5-N6-O7-H19 -179° | 0.8
4: H12-O1-C2-C3 79°; O1-C2-C3-C4 -69°; C2-C3-C4-C5 79°; C3-C4-C5-N6 -97°; C5-N6-O7-H19 -176°; hydrogen bond O1-H···O7 1.99 Å | 1.0
5: H12-O1-C2-C3 64°; O1-C2-C3-C4 179°; C2-C3-C4-C5 -179°; C3-C4-C5-N6 80°; C5-N6-O7-H19 179° | 3.4

## OCCC/C(=N/O)c1ccc(C(F)(F)F)cc1

1: H18-O1-C2-C3 -75°; O1-C2-C3-C4 52°; C2-C3-C4-C5 51°; C3-C4-C5-N6 -85°; C5-N6-O7-H25 -177°; hydrogen bond O1-H···N6 2.14 Å | 0.0
2: H18-O1-C2-C3 -179°; O1-C2-C3-C4 63°; C2-C3-C4-C5 -176°; C3-C4-C5-N6 -117°; C5-N6-O7-H25 176° | 1.3
3: H18-O1-C2-C3 66°; O1-C2-C3-C4 59°; C2-C3-C4-C5 177°; C3-C4-C5-N6 112°; C5-N6-O7-H25 -176° | 4.0
4: H18-O1-C2-C3 -171°; O1-C2-C3-C4 74°; C2-C3-C4-C5 -66°; C3-C4-C5-N6 119°; C5-N6-O7-H25 -177° | 4.2
5: H18-O1-C2-C3 65°; O1-C2-C3-C4 176°; C2-C3-C4-C5 61°; C3-C4-C5-N6 -119°; C5-N6-O7-H25 177° | 4.2

## OCCC/C(=N\O)c1ccc(C(F)(F)F)cc1

1: H18-O1-C2-C3 -76°; O1-C2-C3-C4 61°; C2-C3-C4-C5 61°; C3-C4-C5-N6 -101°; C5-N6-O7-H25 -178°; hydrogen bond O1-H···O7 2.04 Å | 0.0
2: H18-O1-C2-C3 174°; O1-C2-C3-C4 64°; C2-C3-C4-C5 67°; C3-C4-C5-N6 74°; C5-N6-O7-H25 178° | 4.5
3: H18-O1-C2-C3 -68°; O1-C2-C3-C4 -62°; C2-C3-C4-C5 -68°; C3-C4-C5-N6 -73°; C5-N6-O7-H25 -179° | 4.9
4: H18-O1-C2-C3 -68°; O1-C2-C3-C4 -62°; C2-C3-C4-C5 -69°; C3-C4-C5-N6 -75°; C5-N6-O7-H25 -178° | 5.1
5: H18-O1-C2-C3 -178°; O1-C2-C3-C4 65°; C2-C3-C4-C5 -168°; C3-C4-C5-N6 -87°; C5-N6-O7-H25 -179° | 5.5

## OCCC/C(=N/O)c1ccc(Cl)cc1

1: H15-O1-C2-C3 -74°; O1-C2-C3-C4 52°; C2-C3-C4-C5 53°; C3-C4-C5-N6 -102°; C5-N6-O7-H22 176°; hydrogen bond O1-H···N6 2.29 Å | 0.0
2: H15-O1-C2-C3 -64°; O1-C2-C3-C4 -178°; C2-C3-C4-C5 -62°; C3-C4-C5-N6 121°; C5-N6-O7-H22 -177° | 9.0
3: H15-O1-C2-C3 169°; O1-C2-C3-C4 -75°; C2-C3-C4-C5 64°; C3-C4-C5-N6 -117°; C5-N6-O7-H22 176° | 10.2
4: H15-O1-C2-C3 48°; O1-C2-C3-C4 49°; C2-C3-C4-C5 -80°; C3-C4-C5-N6 -33°; C5-N6-O7-H22 -178° | 10.8

## OCCC/C(=N\O)c1ccco1

1: H13-O1-C2-C3 -78°; O1-C2-C3-C4 61°; C2-C3-C4-C5 62°; C3-C4-C5-N6 -98°; C5-N6-O7-H20 -178°; hydrogen bond O1-H···O7 2.03 Å | 0.0
2: H13-O1-C2-C3 73°; O1-C2-C3-C4 -65°; C2-C3-C4-C5 83°; C3-C4-C5-N6 -103°; C5-N6-O7-H20 -176°; hydrogen bond O1-H···O7 1.98 Å | 4.9
3: H13-O1-C2-C3 -179°; O1-C2-C3-C4 63°; C2-C3-C4-C5 66°; C3-C4-C5-N6 77°; C5-N6-O7-H20 178° | 6.3
4: H13-O1-C2-C3 -178°; O1-C2-C3-C4 63°; C2-C3-C4-C5 -177°; C3-C4-C5-N6 -86°; C5-N6-O7-H20 -178° | 8.8
5: H13-O1-C2-C3 63°; O1-C2-C3-C4 60°; C2-C3-C4-C5 -180°; C3-C4-C5-N6 -88°; C5-N6-O7-H20 -179° | 10.0

## OCCC/C(=N/O)c1ccncc1

1: H14-O1-C2-C3 74°; O1-C2-C3-C4 -52°; C2-C3-C4-C5 -53°; C3-C4-C5-N6 103°; C5-N6-O7-H21 -175° | 0.0
2: H14-O1-C2-C3 -179°; O1-C2-C3-C4 63°; C2-C3-C4-C5 -177°; C3-C4-C5-N6 -116°; C5-N6-O7-H21 177° | 5.8
3: H14-O1-C2-C3 178°; O1-C2-C3-C4 177°; C2-C3-C4-C5 61°; C3-C4-C5-N6 -120°; C5-N6-O7-H21 176° | 8.2
4: H14-O1-C2-C3 172°; O1-C2-C3-C4 -74°; C2-C3-C4-C5 65°; C3-C4-C5-N6 -119°; C5-N6-O7-H21 177° | 8.9